Geometry (computed, gas phase, Å, at the energy minimum)

23
C7H13NO2
H -2.499 1.070 -1.727
H 0.507 0.015 2.077
H -0.010 2.274 2.478
C 0.404 0.189 1.016
C -0.189 2.546 1.440
H 2.385 -3.408 -0.211
C -0.083 1.676 -0.948
H -1.214 2.912 1.351
C 0.049 1.383 0.526
H 0.947 -3.026 -1.172
N 0.671 -0.942 0.246
O 1.141 -2.287 2.013
H 0.551 -0.864 -0.750
H -1.992 -0.094 -0.480
H 0.470 3.382 1.194
H 0.876 2.000 -1.357
C 1.309 -3.245 -0.170
C -1.840 0.225 -1.513
H 0.847 -4.157 0.198
C 1.031 -2.135 0.811
H -2.078 -0.594 -2.186
O -0.489 0.578 -1.749
H -0.792 2.502 -1.084
SMILES: COC/C(C)=C\NC(C)=O

37
C12H20ClN2OP
N 2.225 -0.018 1.740
C 2.527 -0.940 2.648
C -2.082 2.562 -1.242
N 0.893 -2.438 1.837
C -0.512 1.232 -0.122
H 1.168 1.149 -2.276
H -1.578 3.484 -3.114
C 1.856 -2.150 2.705
H 0.153 -4.271 0.249
H 0.667 -0.494 -1.864
C 0.576 -1.525 0.909
H -1.709 4.609 -1.758
H -1.156 0.404 -0.414
H 1.627 2.460 1.138
H 3.321 -0.703 3.345
H -0.949 -4.284 -1.154
Cl -1.041 1.590 1.599
C 1.303 0.337 -1.564
C 1.247 -0.280 0.866
H -2.853 -3.031 0.567
H 2.882 1.801 0.099
C -0.155 -3.735 -0.648
C 1.828 2.063 0.147
H 2.094 -2.897 3.451
O -0.711 2.322 -0.927
H 2.343 0.014 -1.599
H -1.579 -3.162 1.808
C -2.023 -2.517 1.051
C 0.970 0.834 -0.147
H -2.405 -1.612 1.522
P -0.792 -2.067 -0.232
H -2.509 1.655 -1.679
H -2.624 2.789 -0.322
H -3.169 3.925 -2.482
H 1.612 2.827 -0.595
H 0.688 -3.649 -1.331
C -2.136 3.716 -2.209
SMILES: CCO[C@H](Cl)C(C)(C)c1nccnc1P(C)C